Calculated deprotonation enthalpies (gas phase, 298.15 K, machine-learned potential, ±0.5 kcal/mol)

OC(O)(F)CC1CO1:

ion formed	atom	deprotonation enthalpy (kcal/mol)
[O-]C(O)(F)CC1CO1	O	345.3

OC(O)(S)CBr:

ion formed	atom	deprotonation enthalpy (kcal/mol)
OC(O)([S-])CBr	S	331.4

OC(O)CC1CC1:

ion formed	atom	deprotonation enthalpy (kcal/mol)
[O-]C(O)CC1CC1	O	363.7

OC(O)CC1CCC1:

ion formed	atom	deprotonation enthalpy (kcal/mol)
[O-]C(O)CC1CCC1	O	363.0

OC(O)CC1CO1:

ion formed	atom	deprotonation enthalpy (kcal/mol)
[O-]C(O)CC1CO1	O	360.2

OC(O)CS:

ion formed	atom	deprotonation enthalpy (kcal/mol)
OC(O)C[S-]	S	338.5
[O-]C(O)CS	O	356.4

OC(O)Cc1ccco1:

ion formed	atom	deprotonation enthalpy (kcal/mol)
[O-]C(O)Cc1ccco1	O	358.4

OC(O)Cc1cccs1:

ion formed	atom	deprotonation enthalpy (kcal/mol)
[O-]C(O)Cc1cccs1	O	356.7

C#CC(O)(CSC)OC:

ion formed	atom	deprotonation enthalpy (kcal/mol)
C#CC([O-])(CSC)OC	O	354.6
[C-]#CC(O)(CSC)OC	C	368.1

C#CCC(O)(CN)OC:

ion formed	atom	deprotonation enthalpy (kcal/mol)
C#CCC([O-])(CN)OC	O	356.5
[C-]#CCC(O)(CN)OC	C	366.0

C#CCC(O)(Cl)OC:

ion formed	atom	deprotonation enthalpy (kcal/mol)
[C-]#CCC(O)(Cl)OC	C	364.5

C#CCCC(O)(S)OC:

ion formed	atom	deprotonation enthalpy (kcal/mol)
C#CCCC(O)([S-])OC	S	335.1
[C-]#CCCC(O)(S)OC	C	364.5